## Conformers of Nc1cccnc1S(N)(=O)=O, calculated (isolated molecules, atoms numbered as in the SMILES, hydrogens last, machine-learned potential, ±0.1 kcal/mol)

conformer: shape, ΔE (kcal/mol)
1: H12-N1-C2-C3 -160°; N6-C7-S8-N9 35°; C7-S8-N9-H17 -58°; hydrogen bond N1-H···O11 2.02 Å, 0.00
2: H12-N1-C2-C3 -16°; N6-C7-S8-N9 -108°; C7-S8-N9-H17 70°; hydrogen bond N1-H···O11 2.02 Å, 2.27
3: H12-N1-C2-C3 21°; N6-C7-S8-N9 -49°; C7-S8-N9-H17 -140°; hydrogen bond N1-H···O11 1.98 Å, 2.36